Calculated bonds broken and formed (isolated molecules, 298.15 K, bond dissociation enthalpies in kJ/mol, from a machine-learned potential, ±2 kJ/mol):

O=CCNC(=O)C[N+](=O)[O-] + N (ammonia) -> NCNC(=O)C[N+](=O)[O-] + C=O (formaldehyde): ΔH 48.0 kJ/mol
  broken: C-C in O=CCNC(=O)C[N+](=O)[O-] 316.1, N-H in N (ammonia) 448.6
  formed: C-N in NCNC(=O)C[N+](=O)[O-] 348.2, C-H in C=O (formaldehyde) 368.5